Calculated forces (±0.009 eV/Å), one bond to hydrogen stretched or pressed. Atoms in the order of the SMILES, hydrogens last

| molecule | bond | relaxed length (Å) | length (Å) | force on H, away from its neighbour (eV/Å) | energy above the relaxed shape (eV) |
| --- | --- | --- | --- | --- | --- |
| C=C([SiH3])CO/C=C/C1CC1 | Si3–H14 | 1.478 | 1.920 | -3.201 | 0.978 |